Conformers (calculated, isolated molecules, atoms numbered as in the SMILES, hydrogens last, from a machine-learned potential, ±0.4 kJ/mol)

C=C[C@H](S/C=C\F)c1ccc(OC)cc1:

{"conformer": "1", "shape": "C1-C2-C3-S4 -115°; C2-C3-S4-C5 60°; C3-S4-C5-C6 159°; C2-C3-C8-C9 -117°; C10-C11-O12-C13 0°", "delta_e_kj_per_mol": 0.0}
{"conformer": "2", "shape": "C1-C2-C3-S4 128°; C2-C3-S4-C5 175°; C3-S4-C5-C6 -158°; C2-C3-C8-C9 -109°; C10-C11-O12-C13 0°", "delta_e_kj_per_mol": 0.9}
{"conformer": "3", "shape": "C1-C2-C3-S4 -109°; C2-C3-S4-C5 -174°; C3-S4-C5-C6 -159°; C2-C3-C8-C9 -111°; C10-C11-O12-C13 -178°", "delta_e_kj_per_mol": 2.3}
{"conformer": "4", "shape": "C1-C2-C3-S4 -112°; C2-C3-S4-C5 -173°; C3-S4-C5-C6 -168°; C2-C3-C8-C9 -111°; C10-C11-O12-C13 179°", "delta_e_kj_per_mol": 2.6}
{"conformer": "5", "shape": "C1-C2-C3-S4 6°; C2-C3-S4-C5 66°; C3-S4-C5-C6 -173°; C2-C3-C8-C9 -139°; C10-C11-O12-C13 -179°", "delta_e_kj_per_mol": 3.2}

CS(=O)(=O)CC(=O)OCC(N)=O:

{"conformer": "1", "shape": "C1-S2-C5-C6 -69°; S2-C5-C6-O7 80°; C5-C6-O8-C9 177°; C6-O8-C9-C10 -89°; O8-C9-C10-N11 -2°; hydrogen bond N11-H···O4 2.05 Å", "delta_e_kj_per_mol": 0.0}
{"conformer": "2", "shape": "C1-S2-C5-C6 -84°; S2-C5-C6-O7 -123°; C5-C6-O8-C9 -178°; C6-O8-C9-C10 92°; O8-C9-C10-N11 -2°; hydrogen bond N11-H···O4 2.02 Å", "delta_e_kj_per_mol": 7.1}

CC(C)(C(N)=O)c1nccnn1:

{"conformer": "1", "shape": "C1-C2-C4-N5 66°; C2-C4-N5-H19 10°; C1-C2-C7-N8 128°; hydrogen bond N5-H···N12 2.11 Å", "delta_e_kj_per_mol": 0.0}
{"conformer": "2", "shape": "C1-C2-C4-N5 -112°; C2-C4-N5-H19 -21°; C1-C2-C7-N8 -50°; hydrogen bond N5-H···N12 1.92 Å", "delta_e_kj_per_mol": 5.7}
{"conformer": "3", "shape": "C1-C2-C4-N5 -118°; C2-C4-N5-H19 -20°; C1-C2-C7-N8 5°", "delta_e_kj_per_mol": 8.2}

O[C@@H]1CC[C@H](Cl)CC1:

{"conformer": "1", "shape": "H9-O1-C2-C3 -179°; O1 on C2 axial; Cl6 on C5 equatorial", "delta_e_kj_per_mol": 0.0}
{"conformer": "2", "shape": "H9-O1-C2-C3 -56°; O1 on C2 equatorial; Cl6 on C5 axial", "delta_e_kj_per_mol": 0.6}
{"conformer": "3", "shape": "H9-O1-C2-C3 61°; O1 on C2 axial; Cl6 on C5 equatorial", "delta_e_kj_per_mol": 3.5}